Enthalpies of homolysis (calculated, isolated molecules, 298.15 K, ±2 kJ/mol)

**CC(C)C1=CCCS1(=O)=O**

bond: radicals formed | enthalpy of homolysis (kJ/mol)
- C-C: [CH3] (methyl radical) + C[CH]C1=CCCS1(=O)=O | 319.8
- C-C: C[CH]C (isopropyl radical) + O=S1(=O)[C]=CCC1 | 452.7
- C-H: [CH2]C(C)C1=CCCS1(=O)=O + [H] (hydrogen atom) | 427.9
- C-H: C[C](C)C1=CCCS1(=O)=O + [H] (hydrogen atom) | 355.3
- C-H: CC(C)C1=[C]CCS1(=O)=O + [H] (hydrogen atom) | 466.2
- C-H: CC(C)C1=C[CH]CS1(=O)=O + [H] (hydrogen atom) | 358.5
- C-H: CC(C)C1=CC[CH]S1(=O)=O + [H] (hydrogen atom) | 415.9

**CN(C)C1=CCCS1(=O)=O**

- C-N: [CH3] (methyl radical) + C[N]C1=CCCS1(=O)=O | 293.8
- C-N: C[N]C + O=S1(=O)[C]=CCC1 | 423.6
- C-H: [CH2]N(C)C1=CCCS1(=O)=O + [H] (hydrogen atom) | 385.5
- C-H: CN(C)C1=[C]CCS1(=O)=O + [H] (hydrogen atom) | 471.9
- C-H: CN(C)C1=C[CH]CS1(=O)=O + [H] (hydrogen atom) | 346.7
- C-H: CN(C)C1=CC[CH]S1(=O)=O + [H] (hydrogen atom) | 416.0

**COC(=O)C1=CCCS1(=O)=O**

- C-O: [CH3] (methyl radical) + [O]C(=O)C1=CCCS1(=O)=O | 380.1
- C-O: C[O] (methoxy radical) + O=[C]C1=CCCS1(=O)=O | 422.4
- C-C: CO[C]=O + O=S1(=O)[C]=CCC1 | 455.7
- C-H: [CH2]OC(=O)C1=CCCS1(=O)=O + [H] (hydrogen atom) | 417.0
- C-H: COC(=O)C1=[C]CCS1(=O)=O + [H] (hydrogen atom) | 475.4
- C-H: COC(=O)C1=C[CH]CS1(=O)=O + [H] (hydrogen atom) | 349.9
- C-H: COC(=O)C1=CC[CH]S1(=O)=O + [H] (hydrogen atom) | 415.5